Computed electron affinities of radicals (gas phase, 298.15 K, ±0.02 eV):

radical           anion              electron affinity (eV)
CCC1CCN(C[NH])C1  CCC1CCN(C[NH-])C1  1.002
CCC1CCN([S])C1    CCC1CCN([S-])C1    1.238